## Tautomeric equilibria (calculated, gas phase, 298.15 K, ±0.02 eV)

| tautomer A | tautomer B | ΔH (A to B) (eV) | ΔG (A to B) (eV) | B at equilibrium (%) |
| --- | --- | --- | --- | --- |
| CC1=C(O)OCC1[SiH3] | CC1C(=O)OCC1[SiH3] | -1.055 | -1.027 | >99 |
| CS(=O)(=O)C1N=C(O)C1C#N | CS(=O)(=O)C1NC(=O)C1C#N | -0.583 | -0.594 | >99 |
| CS(=O)(=O)C1NC(O)=C1C#N | CS(=O)(=O)C1NC(=O)C1C#N | -0.947 | -0.953 | >99 |
| CSCOC(O)=NCC(F)(F)F | CSCOC(=O)NCC(F)(F)F | -0.803 | -0.800 | >99 |
| C=C(O)NCN=C(O)C(N)=C(N)O | CC(=O)NCNC(=O)C(N)C(N)=O | -2.163 | -2.232 | >99 |
| C=C(O)NCN=C(O)C(N)C(=N)O | CC(=O)NCNC(=O)C(N)C(N)=O | -2.457 | -2.494 | >99 |
| CC(O)=NCN=C(O)C(N)C(N)=O | CC(=O)NCNC(=O)C(N)C(N)=O | -1.124 | -1.168 | >99 |
| C=C(O)NCNC(=O)C(N)=C(N)O | CC(=O)NCNC(=O)C(N)C(N)=O | -1.637 | -1.701 | >99 |
| C#CC=C(O)OCCl | C#CCC(=O)OCCl | -0.703 | -0.715 | >99 |
| Oc1cc(O)c(O)[nH]1 | O=C1CC(O)C(=O)N1 | -1.688 | -1.650 | >99 |
| O=C1CC(=O)C(O)N1 | O=C1CC(O)C(=O)N1 | -0.564 | -0.539 | >99 |
| O=C1CC(O)=C(O)N1 | O=C1CC(O)C(=O)N1 | -1.117 | -1.099 | >99 |
| O=C1NC(O)=CC1O | O=C1CC(O)C(=O)N1 | -1.075 | -1.069 | >99 |
| CC(O)=Nc1ccnc(C(=O)O)c1 | CC(=O)Nc1ccnc(C(=O)O)c1 | -0.449 | -0.468 | >99 |
| C=C(O)N=c1cc[nH]c(C(=O)O)c1 | CC(=O)Nc1ccnc(C(=O)O)c1 | -1.548 | -1.572 | >99 |
| CC(=O)N=c1cc[nH]c(C(=O)O)c1 | CC(=O)Nc1ccnc(C(=O)O)c1 | -0.794 | -0.791 | >99 |
| C=C(O)Nc1ccnc(C(=O)O)c1 | CC(=O)Nc1ccnc(C(=O)O)c1 | -1.024 | -1.053 | >99 |
| C=C(O)OC=CC[SiH3] | CC(=O)OC=CC[SiH3] | -1.114 | -1.137 | >99 |